## Conformers, computed (gas phase, atoms numbered as in the SMILES, hydrogens last, from a machine-learned potential, ±0.1 kcal/mol)

### CC(C)(C)n1nc(B(O)O)c(C(=O)CS)n1

| conformer | shape | energy above the lowest (kcal/mol) |
| --- | --- | --- |
| 1 | C1-C2-N5-N6 94°; N6-C7-B8-O9 179°; C7-B8-O9-H26 0°; C7-B8-O10-H27 0°; C7-C11-C12-O13 4°; hydrogen bond O9-H···O13 1.83 Å | 0.00 |
| 2 | C1-C2-N5-N6 98°; N6-C7-B8-O9 0°; C7-B8-O9-H26 0°; C7-B8-O10-H27 0°; C7-C11-C12-O13 -2°; hydrogen bond O10-H···O13 1.83 Å | 0.13 |
| 3 | C1-C2-N5-N6 102°; N6-C7-B8-O9 0°; C7-B8-O9-H26 0°; C7-B8-O10-H27 180°; C7-C11-C12-O13 -156°; hydrogen bond O9-H···N6 2.27 Å | 7.56 |
| 4 | C1-C2-N5-N6 93°; N6-C7-B8-O9 -1°; C7-B8-O9-H26 0°; C7-B8-O10-H27 179°; C7-C11-C12-O13 -157°; hydrogen bond O9-H···N6 2.27 Å | 7.63 |

### CC(C)(C)n1nc(B(O)O)nc1CF

| conformer | shape | energy above the lowest (kcal/mol) |
| --- | --- | --- |
| 1 | C1-C2-N5-N6 -135°; N6-C7-B8-O9 -178°; C7-B8-O9-H24 180°; C7-B8-O10-H25 0°; N11-C12-C13-F14 99° | 0.00 |
| 2 | C1-C2-N5-N6 -107°; N6-C7-B8-O9 -1°; C7-B8-O9-H24 0°; C7-B8-O10-H25 0°; N11-C12-C13-F14 30° | 1.29 |